Electron affinities of radicals, calculated (gas phase, 298.15 K, ±2 kJ/mol)

| radical | anion | electron affinity (kJ/mol) |
| --- | --- | --- |
| [NH]CC(=O)SCc1ccc(N)cc1 | [NH-]CC(=O)SCc1ccc(N)cc1 | 144 |
| N[CH]C(=O)SCc1ccc(N)cc1 | N[CH-]C(=O)SCc1ccc(N)cc1 | 146 |
| [NH]c1ccc(CSC(=O)CN)cc1 | [NH-]c1ccc(CSC(=O)CN)cc1 | 184 |
| CCC1C[C](Cl)C(=O)O1 | CCC1C[C-](Cl)C(=O)O1 | 190 |